Calculated reaction enthalpies from bond strengths (gas phase, 298.15 K, bond dissociation enthalpies in kcal/mol, ±0.4 kcal/mol):

2-chlorofuran, Clc1ccco1 + ammonia, N → Nc1ccc(Cl)o1 + hydrogen, [H][H]: ΔH 12.2 kcal/mol
  broken: C-H in 2-chlorofuran, Clc1ccco1 120.5, N-H in ammonia, N 107.2
  formed: C-N in Nc1ccc(Cl)o1 111.4, H-H in hydrogen, [H][H] 104.1